## Effects of one substituent (calculated, gas phase, 298.15 K, from a machine-learned potential, ±3 kJ/mol)

### Bond dissociation enthalpy

| substituent | molecule | product | bond dissociation enthalpy (kJ/mol) |
| --- | --- | --- | --- |
| hydroxymethyl | CC(CO)NC(=O)c1ccccc1 | CC(CO)NC(=O)c1[c]cccc1 + [H] | 462.2 |
| bromo | CC(Br)NC(=O)c1ccccc1 | CC(Br)NC(=O)c1[c]cccc1 + [H] | 462.5 |
| ethyl | CCC(C)NC(=O)c1ccccc1 | CCC(C)NC(=O)c1[c]cccc1 + [H] | 462.6 |
| ethynyl | C#CC(C)NC(=O)c1ccccc1 | C#CC(C)NC(=O)c1[c]cccc1 + [H] | 463.5 |
| mercapto | CC(S)NC(=O)c1ccccc1 | CC(S)NC(=O)c1[c]cccc1 + [H] | 464.2 |
| cyano | CC(C#N)NC(=O)c1ccccc1 | CC(C#N)NC(=O)c1[c]cccc1 + [H] | 464.2 |
| methylsulfonyl | CC(NC(=O)c1ccccc1)S(C)(=O)=O | CC(NC(=O)c1[c]cccc1)S(C)(=O)=O + [H] | 464.2 |
| tert-butyl | CC(NC(=O)c1ccccc1)C(C)(C)C | CC(NC(=O)c1[c]cccc1)C(C)(C)C + [H] | 464.6 |
| aminomethyl | CC(CN)NC(=O)c1ccccc1 | CC(CN)NC(=O)c1[c]cccc1 + [H] | 464.6 |
| phenyl | CC(NC(=O)c1ccccc1)c1ccccc1 | CC(NC(=O)c1[c]cccc1)c1ccccc1 + [H] | 464.8 |
| hydroxy | CC(O)NC(=O)c1ccccc1 | CC(O)NC(=O)c1[c]cccc1 + [H] | 464.9 |
| acetoxy | CC(=O)OC(C)NC(=O)c1ccccc1 | CC(=O)OC(C)NC(=O)c1[c]cccc1 + [H] | 465.4 |

| substituent | molecule | product | bond dissociation enthalpy (kJ/mol) |
| --- | --- | --- | --- |
| tert-butyl | CCc1cc2cccc(C(C)(C)C)c2[nH]1 | CCC1=Cc2cccc(C(C)(C)C)c2[N]1 + [H] | 372.5 |
| isopropyl | CCc1cc2cccc(C(C)C)c2[nH]1 | CCC1=Cc2cccc(C(C)C)c2[N]1 + [H] | 374.9 |
| vinyl | C=Cc1cccc2cc(CC)[nH]c12 | C=Cc1cccc2c1[N]C(CC)=C2 + [H] | 378.0 |
| methyl | CCc1cc2cccc(C)c2[nH]1 | CCC1=Cc2cccc(C)c2[N]1 + [H] | 378.2 |
| benzyl | CCc1cc2cccc(Cc3ccccc3)c2[nH]1 | CCC1=Cc2cccc(Cc3ccccc3)c2[N]1 + [H] | 384.5 |
| phenyl | CCc1cc2cccc(-c3ccccc3)c2[nH]1 | CCC1=Cc2cccc(-c3ccccc3)c2[N]1 + [H] | 386.0 |
| acetoxy | CCc1cc2cccc(OC(C)=O)c2[nH]1 | CCC1=Cc2cccc(OC(C)=O)c2[N]1 + [H] | 387.0 |
| chloro | CCc1cc2cccc(Cl)c2[nH]1 | CCC1=Cc2cccc(Cl)c2[N]1 + [H] | 390.2 |
| hydroxymethyl | CCc1cc2cccc(CO)c2[nH]1 | CCC1=Cc2cccc(CO)c2[N]1 + [H] | 391.6 |
| bromo | CCc1cc2cccc(Br)c2[nH]1 | CCC1=Cc2cccc(Br)c2[N]1 + [H] | 392.3 |
| formyl | CCc1cc2cccc(C=O)c2[nH]1 | CCC1=Cc2cccc(C=O)c2[N]1 + [H] | 406.0 |
| carboxy | CCc1cc2cccc(C(=O)O)c2[nH]1 | CCC1=Cc2cccc(C(=O)O)c2[N]1 + [H] | 419.0 |

### Deprotonation enthalpy

| substituent | molecule | product | deprotonation enthalpy (kJ/mol) |
| --- | --- | --- | --- |
| formyl | COC(=O)CNC(=O)C(N)C=O | COC(=O)CNC(=O)[C-](N)C=O | 1420.0 |
| acetyl | COC(=O)CNC(=O)C(N)C(C)=O | COC(=O)CNC(=O)[C-](N)C(C)=O | 1430.4 |
| methoxycarbonyl | COC(=O)CNC(=O)C(N)C(=O)OC | COC(=O)CNC(=O)[C-](N)C(=O)OC | 1447.4 |
| carbamoyl | COC(=O)CNC(=O)C(N)C(N)=O | COC(=O)CNC(=O)[C-](N)C(N)=O | 1457.4 |
| trifluoromethyl | COC(=O)CNC(=O)C(N)C(F)(F)F | COC(=O)CNC(=O)[C-](N)C(F)(F)F | 1492.3 |
| phenyl | COC(=O)CNC(=O)C(N)c1ccccc1 | COC(=O)CNC(=O)[C-](N)c1ccccc1 | 1495.6 |
| methylthio | COC(=O)CNC(=O)C(N)SC | COC(=O)CNC(=O)[C-](N)SC | 1521.5 |
| acetamido | COC(=O)CNC(=O)C(N)NC(C)=O | COC(=O)CNC(=O)[C-](N)NC(C)=O | 1536.4 |
| bromo | COC(=O)CNC(=O)C(N)Br | COC(=O)CNC(=O)[C-](N)Br | 1537.3 |
| acetoxy | COC(=O)CNC(=O)C(N)OC(C)=O | COC(=O)CNC(=O)[C-](N)OC(C)=O | 1544.2 |
| cyclopropyl | COC(=O)CNC(=O)C(N)C1CC1 | COC(=O)CNC(=O)[C-](N)C1CC1 | 1556.8 |
| methoxy | COC(=O)CNC(=O)C(N)OC | COC(=O)CNC(=O)[C-](N)OC | 1572.2 |